## Reaction enthalpies from bond strengths, computed (gas phase, 298.15 K, bond dissociation enthalpies in kJ/mol, ±2 kJ/mol)

CC(C)CC=CCC=[N+]=[N-] + [H][H] -> CCCC=CCC=[N+]=[N-] + C: ΔH -46.0 kJ/mol
  broken: C-C in CC(C)CC=CCC=[N+]=[N-] 371.7, H-H in [H][H] 435.4
  formed: C-H in CCCC=CCC=[N+]=[N-] 415.1, C-H in C 438.0

CN(C)N1CCOC(C#N)C1 + S -> CN(C)N1CCOC(S)C1 + C#N: ΔH 23.6 kJ/mol
  broken: C-C in CN(C)N1CCOC(C#N)C1 482.9, S-H in S 380.5
  formed: C-S in CN(C)N1CCOC(S)C1 311.5, C-H in C#N 528.3